Relaxed molecules, calculated positions (bohr). Atoms in the order of the SMILES, hydrogens last

**CC(C)c1ccc(CC#N)[nH]1**

Bonds of each atom but hydrogen, with their lengths:
C1: C2 2.877, H12 2.058, H13 2.059, H14 2.060
C2: C1 2.877, C3 2.890, C4 2.829, H15 2.069
C3: C2 2.890, H16 2.058, H17 2.059, H18 2.061
C4: C2 2.829, C5 2.598, N11 2.596
C5: C4 2.598, C6 2.692, H19 2.032
C6: C5 2.692, C7 2.591, H20 2.033
C7: C6 2.591, C8 2.831, N11 2.589
C8: C7 2.831, C9 2.767, H21 2.062, H22 2.058
C9: C8 2.767, N10 2.185
N10: C9 2.185
N11: C4 2.596, C7 2.589, H23 1.899

Angles: C1–C2–C3 111°, C1–C2–C4 111°, C3–C2–C4 111°, C2–C4–C5 132°, C2–C4–N11 121°, C5–C4–N11 107°, C4–C5–C6 108°, C5–C6–C7 107°, C6–C7–C8 130°, C6–C7–N11 108°, C8–C7–N11 122°, C7–C8–C9 111°, C8–C9–N10 176°, C4–N11–C7 110°

atom x y z
C1 2.288 4.896 1.223
C2 0.516 3.280 -0.367
C3 1.407 3.203 -3.115
C4 0.296 0.673 0.709
C5 1.631 -0.552 2.571
C6 0.691 -3.069 2.741
C7 -1.199 -3.300 0.984
C8 -2.921 -5.476 0.421
C9 -3.844 -5.387 -2.186
N10 -4.585 -5.177 -4.231
N11 -1.434 -1.023 -0.225
H12 1.645 5.020 3.174
H13 2.399 6.802 0.452
H14 4.188 4.100 1.219
H15 -1.360 4.151 -0.322
H16 0.161 2.069 -4.297
H17 3.295 2.388 -3.222
H18 1.475 5.105 -3.907
H19 3.123 0.258 3.688
H20 1.318 -4.529 4.010
H21 -4.569 -5.481 1.661
H22 -1.923 -7.252 0.713
H23 -2.592 -0.703 -1.696

**CC(C)CBCCO**

Bonds of each atom but hydrogen, with their lengths:
C1: C2 2.879, H9 2.060, H10 2.064, H11 2.062
C2: C1 2.879, C3 2.880, C4 2.887, H12 2.067
C3: C2 2.880, H13 2.061, H14 2.062, H15 2.064
C4: C2 2.887, B5 2.941, H16 2.086, H17 2.072
B5: C4 2.941, C6 2.963, H18 2.267
C6: B5 2.963, C7 2.862, H19 2.063, H20 2.076
C7: C6 2.862, O8 2.697, H21 2.066, H22 2.067
O8: C7 2.697, H23 1.811

Angles: C1–C2–C3 110°, C1–C2–C4 112°, C3–C2–C4 110°, C2–C4–B5 118°, C4–B5–C6 123°, B5–C6–C7 112°, C6–C7–O8 106°

atom x y z
C1 5.219 0.811 2.502
C2 2.501 -0.132 2.391
C3 1.004 0.848 4.648
C4 1.207 0.644 -0.070
B5 -1.437 -0.506 -0.648
C6 -3.312 0.700 -2.600
C7 -4.511 -1.285 -4.278
O8 -2.472 -2.584 -5.474
H9 6.322 0.097 0.915
H10 5.263 2.873 2.423
H11 6.148 0.226 4.247
H12 2.518 -2.197 2.481
H13 1.888 0.308 6.430
H14 -0.922 0.112 4.645
H15 0.901 2.909 4.595
H16 2.338 -0.005 -1.698
H17 1.196 2.708 -0.253
H18 -2.088 -2.411 0.395
H19 -2.429 2.160 -3.759
H20 -4.805 1.631 -1.498
H21 -5.751 -0.441 -5.698
H22 -5.621 -2.601 -3.134
H23 -3.152 -3.867 -6.556